**Electron affinities of radicals, computed (isolated molecules, 298.15 K, ±0.5 kcal/mol)**

radical,anion,electron affinity (kcal/mol)
CS(=O)(=O)[CH]C=CN,CS(=O)(=O)[CH-]C=CN,33.1
CS(=O)(=O)[CH]C=CO,CS(=O)(=O)[CH-]C=CO,43.5
CS(=O)[CH]C=CCl,CS(=O)[CH-]C=CCl,43.9
[CH2]S(=O)CC=CCl,[CH2-]S(=O)CC=CCl,45.3
CS(=O)(=O)CC=C[NH],CS(=O)(=O)CC=C[NH-],47.2
CS(=O)(=O)[CH]C=Cc1ccccc1,CS(=O)(=O)[CH-]C=Cc1ccccc1,51.1
CS(=O)(=O)[CH]C=CS,CS(=O)(=O)[CH-]C=CS,51.5
[CH2]S(=O)(=O)CC=CN,[CH2-]S(=O)(=O)CC=CN,52.6
[CH2]S(=O)(=O)CC=Cc1ccccc1,[CH2-]S(=O)(=O)CC=Cc1ccccc1,55.2
CS(=O)(=O)OC=CC[O],CS(=O)(=O)OC=CC[O-],58.0
[CH2]S(=O)(=O)CC=CS,[CH2-]S(=O)(=O)CC=CS,58.4
[CH2]S(=O)(=O)CC=CO,[CH2-]S(=O)(=O)CC=CO,59.4
CS(=O)(=O)CC=C[O],CS(=O)(=O)CC=C[O-],62.1
CS(=O)(=O)OC=CC[S],CS(=O)(=O)OC=CC[S-],64.2
[CH2]S(=O)(=O)OC=CCS,[CH2-]S(=O)(=O)OC=CCS,65.9
[CH2]S(=O)(=O)OC=CCO,[CH2-]S(=O)(=O)OC=CCO,67.3
CS(=O)(=O)CC=C[S],CS(=O)(=O)CC=C[S-],67.9